## Calculated bonds broken and formed (gas phase, 298.15 K, bond dissociation enthalpies in kJ/mol, from a machine-learned potential, ±2 kJ/mol)

C=CCCCC(Cl)c1ccc(C#N)cc1 + hydrogen chloride (Cl) → vinyl chloride (C=CCl) + CCCC(Cl)c1ccc(C#N)cc1
Broken: C-C in C=CCCCC(Cl)c1ccc(C#N)cc1 421.8, Cl-H in hydrogen chloride (Cl) 431.1
Formed: C-Cl in vinyl chloride (C=CCl) 396.0, C-H in CCCC(Cl)c1ccc(C#N)cc1 424.2
ΔH = 852.9 - 820.2 = 32.7 kJ/mol

C=CCCCCCl + hydrogen peroxide (OO) → C=CCCCO + OCCl
Broken: C-C in C=CCCCCCl 371.7, O-O in hydrogen peroxide (OO) 209.5
Formed: C-O in C=CCCCO 396.1, C-O in OCCl 395.7
ΔH = 581.2 - 791.8 = -210.6 kJ/mol

CC(=O)C(Cl)CCCN + hydrogen sulfide (S) → CC(=O)C(S)Cl + CCCN
Broken: C-C in CC(=O)C(Cl)CCCN 340.6, S-H in hydrogen sulfide (S) 380.5
Formed: C-S in CC(=O)C(S)Cl 261.2, C-H in CCCN 424.2
ΔH = 721.1 - 685.4 = 35.7 kJ/mol

CC(=O)C(Cl)CC[Si](C)(C)C + ammonia (N) → CC(=O)C(Cl)CN + C[Si](C)(C)C
Broken: C-C in CC(=O)C(Cl)CC[Si](C)(C)C 364.7, N-H in ammonia (N) 448.6
Formed: C-N in CC(=O)C(Cl)CN 364.5, C-H in C[Si](C)(C)C 424.1
ΔH = 813.3 - 788.6 = 24.7 kJ/mol

CC(=O)C(Cl)CCc1ccccc1 + hydrogen bromide (Br) → bromomethane (CBr) + O=CC(Cl)CCc1ccccc1
Broken: C-C in CC(=O)C(Cl)CCc1ccccc1 355.7, Br-H in hydrogen bromide (Br) 364.7
Formed: C-Br in bromomethane (CBr) 293.5, C-H in O=CC(Cl)CCc1ccccc1 375.0
ΔH = 720.4 - 668.5 = 51.9 kJ/mol

CC(=O)NC(Cl)CCC(F)F + hydrogen fluoride (F) → CC(=O)NC(F)Cl + CCC(F)F
Broken: C-C in CC(=O)NC(Cl)CCC(F)F 359.8, F-H in hydrogen fluoride (F) 570.3
Formed: C-F in CC(=O)NC(F)Cl 460.1, C-H in CCC(F)F 426.4
ΔH = 930.1 - 886.5 = 43.6 kJ/mol